# Computed reaction thermochemistry (isolated molecules, 298.15 K, from a machine-learned potential, ±4 kJ/mol)

{"reaction": "O=C(O)CC(=O)c1cccc(C2CC2)c1 + methylamine, CN = CN=C(CC(=O)O)c1cccc(C2CC2)c1 + water, O", "type": "imine formation with methylamine", "heat_of_reaction_kj_per_mol": -7, "gibbs_energy_of_reaction_kj_per_mol": -1}
{"reaction": "O=C(O)CC(=O)c1cccc(S)c1 + methanol, CO = COC(O)(CC(=O)O)c1cccc(S)c1", "type": "addition of methanol to the carbonyl group", "heat_of_reaction_kj_per_mol": -51, "gibbs_energy_of_reaction_kj_per_mol": 5}